Effects of one substituent (computed, isolated molecules, 298.15 K, machine-learned potential, ±2 kJ/mol)

Addition of hydrogen cyanide to the carbonyl group with C#N:

{"substituent": "H", "molecule": "CSCC=O", "product": "CSCC(O)C#N", "reaction_enthalpy_kj_per_mol": -58.4}
{"substituent": "dimethylphosphino", "molecule": "CSCC(=O)P(C)C", "product": "CSCC(O)(C#N)P(C)C", "reaction_enthalpy_kj_per_mol": -53.7}
{"substituent": "propargyl", "molecule": "C#CCC(=O)CSC", "product": "C#CCC(O)(C#N)CSC", "reaction_enthalpy_kj_per_mol": -52.3}
{"substituent": "cyanomethyl", "molecule": "CSCC(=O)CC#N", "product": "CSCC(O)(C#N)CC#N", "reaction_enthalpy_kj_per_mol": -48.5}
{"substituent": "vinyl", "molecule": "C=CC(=O)CSC", "product": "C=CC(O)(C#N)CSC", "reaction_enthalpy_kj_per_mol": -41.5}
{"substituent": "cyclopropyl", "molecule": "CSCC(=O)C1CC1", "product": "CSCC(O)(C#N)C1CC1", "reaction_enthalpy_kj_per_mol": -39.3}
{"substituent": "2-thienyl", "molecule": "CSCC(=O)c1cccs1", "product": "CSCC(O)(C#N)c1cccs1", "reaction_enthalpy_kj_per_mol": -26.8}

Bond dissociation enthalpy:

{"substituent": "dimethylamino", "molecule": "CN(C)c1ccon1", "product": "CN(C)c1[c]con1 + [H]", "bond_dissociation_enthalpy_kj_per_mol": 503.9}
{"substituent": "4-aminophenyl", "molecule": "Nc1ccc(-c2ccon2)cc1", "product": "Nc1ccc(-c2[c]con2)cc1 + [H]", "bond_dissociation_enthalpy_kj_per_mol": 504.9}
{"substituent": "isopropenyl", "molecule": "C=C(C)c1ccon1", "product": "C=C(C)c1[c]con1 + [H]", "bond_dissociation_enthalpy_kj_per_mol": 506.1}
{"substituent": "dihydroxyboryl", "molecule": "OB(O)c1ccon1", "product": "OB(O)c1[c]con1 + [H]", "bond_dissociation_enthalpy_kj_per_mol": 510.1}
{"substituent": "chloromethyl", "molecule": "ClCc1ccon1", "product": "ClCc1[c]con1 + [H]", "bond_dissociation_enthalpy_kj_per_mol": 510.6}
{"substituent": "difluoromethyl", "molecule": "FC(F)c1ccon1", "product": "FC(F)c1[c]con1 + [H]", "bond_dissociation_enthalpy_kj_per_mol": 513.7}
{"substituent": "trifluoromethoxy", "molecule": "FC(F)(F)Oc1ccon1", "product": "FC(F)(F)Oc1[c]con1 + [H]", "bond_dissociation_enthalpy_kj_per_mol": 514.9}
{"substituent": "nitro", "molecule": "O=[N+]([O-])c1ccon1", "product": "O=[N+]([O-])c1[c]con1 + [H]", "bond_dissociation_enthalpy_kj_per_mol": 518.7}

Deprotonation enthalpy:

{"substituent": "carbamoyl", "molecule": "NC(=O)CC(=O)CC1CCC1", "product": "NC(=O)CC(=O)[CH-]C1CCC1", "deprotonation_enthalpy_kj_per_mol": 1458.4}
{"substituent": "difluoromethyl", "molecule": "O=C(CC(F)F)CC1CCC1", "product": "O=C([CH-]C1CCC1)CC(F)F", "deprotonation_enthalpy_kj_per_mol": 1479.6}
{"substituent": "hydroxy", "molecule": "O=C(CO)CC1CCC1", "product": "O=C([CH-]C1CCC1)CO", "deprotonation_enthalpy_kj_per_mol": 1486.8}
{"substituent": "4-methylphenyl", "molecule": "Cc1ccc(CC(=O)CC2CCC2)cc1", "product": "Cc1ccc(CC(=O)[CH-]C2CCC2)cc1", "deprotonation_enthalpy_kj_per_mol": 1506.6}
{"substituent": "methoxy", "molecule": "COCC(=O)CC1CCC1", "product": "COCC(=O)[CH-]C1CCC1", "deprotonation_enthalpy_kj_per_mol": 1509.2}
{"substituent": "H", "molecule": "CC(=O)CC1CCC1", "product": "CC(=O)[CH-]C1CCC1", "deprotonation_enthalpy_kj_per_mol": 1525.0}